## Bond lengths and angles (computed, gas phase, atoms numbered as in the SMILES, hydrogens last)

### CC(=O)[C@H]1C[C@@H]1/C=C\c1ccc(N)cc1

| bond | length (Å) |
| --- | --- |
| C1-C2 | 1.504 |
| C2=O3 | 1.216 |
| C2-C4 | 1.485 |
| C4-C5 | 1.516 |
| C5-C6 | 1.488 |
| C6-C7 | 1.485 |
| C7=C8 | 1.342 |
| C8-C9 | 1.469 |
| C9:C10 | 1.399 |
| C10:C11 | 1.386 |
| C11:C12 | 1.397 |
| C12-N13 | 1.395 |
| C12:C14 | 1.396 |
| C14:C15 | 1.387 |
| C6-C4 | 1.514 |
| C15:C9 | 1.398 |
| C1-H16 | 1.085 |
| C1-H17 | 1.091 |
| C1-H18 | 1.091 |
| C4-H19 | 1.081 |
| C5-H20 | 1.080 |
| C5-H21 | 1.080 |
| C6-H22 | 1.084 |
| C7-H23 | 1.084 |
| C8-H24 | 1.084 |
| C10-H25 | 1.083 |
| C11-H26 | 1.082 |
| N13-H27 | 1.006 |
| N13-H28 | 1.006 |
| C14-H29 | 1.083 |
| C15-H30 | 1.081 |

| angle | value (degrees) |
| --- | --- |
| C1-C2-O3 | 122.3 |
| C1-C2-C4 | 116.3 |
| O3-C2-C4 | 121.4 |
| C2-C4-C5 | 117.8 |
| C2-C4-C6 | 117.5 |
| C5-C4-C6 | 58.8 |
| C4-C5-C6 | 60.5 |
| C5-C6-C7 | 119.8 |
| C5-C6-C4 | 60.6 |
| C7-C6-C4 | 118.6 |
| C6-C7-C8 | 125.9 |
| C7-C8-C9 | 127.2 |
| C8-C9-C10 | 119.6 |
| C8-C9-C15 | 122.9 |

### O=C1[C@H](Cl)CC[C@H]1C(F)(F)F

| bond | length (Å) |
| --- | --- |
| O1=C2 | 1.198 |
| C2-C3 | 1.527 |
| C3-Cl4 | 1.794 |
| C3-C5 | 1.514 |
| C5-C6 | 1.536 |
| C6-C7 | 1.536 |
| C7-C8 | 1.511 |
| C8-F9 | 1.339 |
| C8-F10 | 1.328 |
| C8-F11 | 1.344 |
| C7-C2 | 1.541 |
| C3-H12 | 1.084 |
| C5-H13 | 1.086 |
| C5-H14 | 1.091 |
| C6-H15 | 1.087 |
| C6-H16 | 1.087 |
| C7-H17 | 1.089 |

| angle | value (degrees) |
| --- | --- |
| O1-C2-C3 | 125.8 |
| O1-C2-C7 | 126.3 |
| C3-C2-C7 | 107.9 |
| C2-C3-Cl4 | 105.7 |
| C2-C3-C5 | 103.9 |
| Cl4-C3-C5 | 110.7 |
| C3-C5-C6 | 104.1 |
| C5-C6-C7 | 105.1 |
| C6-C7-C8 | 112.3 |
| C6-C7-C2 | 104.9 |
| C8-C7-C2 | 110.5 |
| C7-C8-F9 | 111.0 |
| C7-C8-F10 | 112.4 |
| C7-C8-F11 | 111.3 |

### O=C1[C@@H](C(F)(F)F)CC[C@H]1Cl

| bond | length (Å) |
| --- | --- |
| O1=C2 | 1.199 |
| C2-C3 | 1.537 |
| C3-C4 | 1.507 |
| C4-F5 | 1.342 |
| C4-F6 | 1.336 |
| C4-F7 | 1.330 |
| C3-C8 | 1.530 |
| C8-C9 | 1.534 |
| C9-C10 | 1.517 |
| C10-Cl11 | 1.789 |
| C10-C2 | 1.530 |
| C3-H12 | 1.092 |
| C8-H13 | 1.086 |
| C8-H14 | 1.089 |
| C9-H15 | 1.093 |
| C9-H16 | 1.086 |
| C10-H17 | 1.084 |

| angle | value (degrees) |
| --- | --- |
| O1-C2-C3 | 126.4 |
| O1-C2-C10 | 125.8 |
| C3-C2-C10 | 107.8 |
| C2-C3-C4 | 113.3 |
| C2-C3-C8 | 104.9 |
| C4-C3-C8 | 114.2 |
| C3-C4-F5 | 110.3 |
| C3-C4-F6 | 111.7 |
| C3-C4-F7 | 112.2 |
| F5-C4-F6 | 107.1 |
| F5-C4-F7 | 107.4 |
| F6-C4-F7 | 107.8 |
| C3-C8-C9 | 103.5 |
| C8-C9-C10 | 104.1 |